Geometry and vibrations of COC(=O)[C@H]1CN[C@H]2C[C@@H](CN)CN[C@]21NC1CCCCC1, C16H30N4O2, calculated (isolated molecules, Å, at the energy minimum)

52
COC(=O)[C@H]1CN[C@H]2C[C@@H](CN)CN[C@]21NC1CCCCC1
H 1.634 0.049 4.417
H -3.250 3.029 0.727
C 1.360 -2.470 -1.245
H 3.163 2.095 -3.714
H 0.414 -0.817 -2.281
H -1.918 0.145 -3.084
C 0.204 -0.608 -0.147
H 4.259 0.872 -3.010
H -4.307 0.798 -2.794
H 2.316 -2.589 -0.737
H -0.862 2.326 0.438
N 0.295 -3.021 -0.412
C -1.569 2.268 -0.389
H 3.548 2.117 -1.969
H 2.747 -0.473 3.155
H 1.414 -2.992 -2.198
N 0.867 0.403 0.684
H -5.007 1.923 -0.677
H 0.794 1.196 2.604
H 1.867 0.242 0.684
H -0.195 1.295 -1.706
N 2.205 -2.021 4.425
C -3.988 2.036 -1.050
C 1.872 -0.778 3.736
C 0.036 -1.979 0.582
H -3.713 -0.073 -1.393
N -1.116 -0.191 -0.594
C -1.187 1.097 -1.300
C -2.183 0.996 -2.456
H -2.101 1.899 -3.069
H 0.926 -3.058 2.211
H 2.024 -1.965 1.403
C 3.381 1.491 -2.842
C 0.702 -0.975 2.781
H -3.963 2.960 -1.635
O 3.271 -0.215 -0.872
H 1.457 -2.279 5.056
H -0.537 -3.112 -0.985
H -1.472 3.194 -0.965
C 2.298 -0.151 -1.588
C 1.051 -0.968 -1.413
C 0.994 -2.073 1.757
H -1.754 -0.200 0.190
C -3.617 0.863 -1.952
H -0.172 -1.273 3.373
H 3.034 -1.904 4.991
H -3.117 1.288 0.767
C 0.374 0.351 2.055
C -3.007 2.160 0.113
H -0.989 -2.087 0.947
O 2.224 0.669 -2.646
H -0.706 0.512 2.027

Vibrational wavenumbers, cm⁻¹: 16, 30, 36, 51, 65, 95, 120, 130, 135, 153, 167, 181, 202, 210, 222, 232, 263, 272, 298, 308, 353, 362, 385, 402, 415, 435, 440, 456, 479, 482, 522, 538, 605, 631, 652, 706, 718, 737, 769, 785, 791, 808, 827, 842, 853, 868, 880, 882, 895, 929, 937, 943, 965, 968, 984, 988, 1007, 1032, 1044, 1049, 1053, 1060, 1068, 1086, 1099, 1107, 1111, 1125, 1127, 1143, 1148, 1153, 1166, 1174, 1184, 1185, 1206, 1215, 1224, 1230, 1259, 1274, 1293, 1294, 1300, 1304, 1304, 1330, 1335, 1343, 1345, 1352, 1359, 1363, 1370, 1381, 1384, 1386, 1389, 1400, 1406, 1407, 1428, 1477, 1478, 1480, 1483, 1490, 1496, 1497, 1498, 1502, 1506, 1507, 1514, 1515, 1516, 1524, 1659, 1771, 2969, 2995, 3000, 3016, 3017, 3022, 3025, 3032, 3033, 3044, 3047, 3066, 3069, 3070, 3072, 3073, 3074, 3077, 3079, 3100, 3110, 3124, 3129, 3149, 3180, 3501, 3505, 3508, 3532, 3589
Zero-point energy: 12.804 eV
Entropy at 298.15 K (vibrations below 60 cm^-1 counted as 60): 630.8 J/(mol K)
Rotational constants (GHz): 0.333, 0.220, 0.171